Computed positions (Å), relaxed positions (Å), forces (kcal/mol/Å, ±0.2) and work on the way back, half of force times distance (kcal/mol), distorted molecules. Atoms in the order of the SMILES, hydrogens last

## COCBCOC(F)(F)F

18
positions, relaxed positions, forces, work
C -2.154 2.242 -0.719 -2.154 2.242 -0.719 0.3 0.0 1.0 0.0
O -1.246 1.202 -0.429 -1.246 1.202 -0.429 -0.2 0.2 -0.2 0.0
C -0.058 1.692 0.157 -0.058 1.692 0.157 0.3 0.0 0.1 0.0
B 0.953 0.560 0.497 0.953 0.560 0.497 0.0 -0.3 0.2 0.0
C 0.580 -0.913 0.170 0.580 -0.913 0.170 -2.0 3.2 -0.8 0.0
O 1.629 -1.823 0.556 1.629 -1.823 0.556 -9.1 -14.3 2.8 0.0
C 1.389 -3.106 0.278 1.389 -3.106 0.278 -30.3 -13.3 18.1 0.0
F 2.426 -3.822 0.675 2.426 -3.822 0.675 -15.1 1.4 1.7 0.0
F 0.188 -3.621 0.958 0.297 -3.574 0.897 62.7 26.7 -36.2 5.1
F 1.205 -3.328 -1.030 1.205 -3.328 -1.030 -7.1 -2.0 14.1 0.0
H -3.034 1.793 -1.169 -3.034 1.793 -1.169 -0.3 -0.3 -0.2 0.0
H -2.444 2.773 0.193 -2.444 2.773 0.193 0.0 -0.1 -0.4 0.0
H -1.716 2.960 -1.418 -1.716 2.960 -1.418 0.0 0.2 -0.3 0.0
H 0.436 2.420 -0.508 0.436 2.420 -0.508 -0.1 0.0 0.1 0.0
H -0.279 2.260 1.076 -0.279 2.260 1.076 0.0 -0.1 -0.1 0.0
H 1.993 0.843 1.000 1.993 0.843 1.000 0.1 0.0 0.0 0.0
H -0.353 -1.177 0.676 -0.353 -1.177 0.676 0.5 -0.8 0.1 0.0
H 0.376 -1.005 -0.901 0.376 -1.005 -0.901 0.0 -0.4 0.1 0.0

Sum of the work: 5.1 kcal/mol. Energy above the relaxed shape: 5.9 kcal/mol

## C=CCc1ccnc(P(C)C)n1

25
positions, relaxed positions, forces, work
C -1.214 3.879 0.082 -1.204 3.882 0.054 34.7 -47.1 25.7 -0.3
C -1.076 2.585 0.573 -0.944 2.690 0.587 327.3 366.8 -14.8 40.8
C 0.452 2.304 1.236 0.394 2.291 1.138 32.3 83.0 -367.6 16.5
C 0.910 1.094 0.500 0.912 1.060 0.450 94.3 42.4 -61.1 0.9
C 2.021 1.196 -0.474 1.976 1.100 -0.443 -18.7 -106.0 5.7 5.6
C 2.432 -0.106 -1.127 2.352 -0.099 -1.028 -565.1 17.4 438.5 44.4
N 1.736 -1.285 -0.768 1.733 -1.250 -0.770 11.4 35.6 -1.2 0.6
C 0.661 -1.217 0.148 0.710 -1.187 0.092 82.4 90.0 -84.4 5.7
P -0.048 -2.763 0.489 -0.089 -2.771 0.553 -29.8 -46.5 47.2 2.3
C -1.806 -2.324 0.644 -1.829 -2.208 0.682 -15.4 60.3 42.1 4.5
C -0.147 -3.660 -1.052 -0.116 -3.584 -1.089 94.9 58.6 -45.7 4.5
N 0.306 -0.020 0.664 0.279 -0.085 0.719 -53.5 -73.6 37.3 4.1
H -2.169 4.174 -0.239 -2.185 4.121 -0.332 -23.7 13.1 -15.4 0.6
H -0.364 4.656 0.029 -0.446 4.652 -0.002 -34.7 -37.2 6.8 1.4
H -1.624 1.931 0.618 -1.716 1.931 0.632 -243.2 -276.6 18.3 11.3
H 0.266 2.159 2.063 0.296 2.059 2.201 -64.6 -64.7 342.9 25.9
H 1.218 3.182 1.112 1.103 3.111 1.028 -42.3 -34.7 0.6 3.6
H 2.664 2.033 -0.602 2.491 2.022 -0.667 0.4 17.5 -2.4 -0.1
H 3.074 -0.064 -1.584 3.179 -0.144 -1.726 479.9 3.5 -354.4 50.2
H -2.087 -1.627 -0.133 -2.153 -1.675 -0.211 -7.7 -10.2 -22.0 1.4
H -2.575 -3.050 0.880 -2.463 -3.082 0.831 8.4 -13.6 -12.0 1.0
H -1.963 -1.577 1.482 -1.931 -1.554 1.544 16.3 -20.9 -6.4 -0.2
H -0.675 -4.519 -0.975 -0.674 -4.516 -1.004 -33.4 -62.7 12.0 -0.3
H 0.929 -3.835 -1.435 0.902 -3.813 -1.392 -38.5 -3.0 18.0 0.9
H -0.563 -3.054 -1.836 -0.579 -2.954 -1.848 -11.7 8.9 -8.0 0.6

Sum of the work: 226.0 kcal/mol. Energy above the relaxed shape: 192.8 kcal/mol

## C=CCC(=O)Cc1ccc(OC)cc1

28
positions, relaxed positions, forces, work
C 2.116 0.019 3.400 2.107 -0.002 3.378 -30.4 -11.9 -4.7 0.3
C 0.870 -0.497 3.593 0.893 -0.512 3.584 34.0 7.7 -0.6 0.3
C -0.305 -0.209 2.694 -0.307 -0.196 2.741 -25.6 7.9 56.3 1.4
C -0.789 -1.470 2.039 -0.798 -1.440 2.018 -35.1 -2.1 -11.0 0.2
O -1.847 -2.005 2.355 -1.816 -2.008 2.349 25.4 7.4 -2.4 0.4
C 0.026 -1.936 0.864 0.048 -1.932 0.859 28.9 -17.6 -0.9 0.3
C 0.023 -0.911 -0.270 0.033 -0.935 -0.273 -2.9 -15.4 17.5 0.1
C -1.194 -0.673 -0.940 -1.151 -0.663 -0.952 68.5 44.7 -26.5 1.9
C -1.203 0.297 -1.991 -1.201 0.279 -1.977 -35.5 -43.5 35.4 0.6
C -0.065 0.950 -2.331 -0.045 0.967 -2.333 1.1 35.5 -27.1 0.3
O 0.018 1.930 -3.309 0.021 1.905 -3.315 -15.0 -13.6 13.4 0.1
C -1.219 2.213 -3.978 -1.175 2.183 -4.016 36.4 -41.7 -22.0 1.8
C 1.088 0.697 -1.661 1.150 0.706 -1.661 96.6 2.5 26.3 3.0
C 1.215 -0.225 -0.599 1.181 -0.233 -0.644 -65.4 12.8 -43.1 2.0
H 2.954 -0.309 4.007 2.942 -0.262 4.012 -3.7 6.8 -0.6 0.2
H 2.282 0.726 2.579 2.288 0.700 2.574 2.1 -7.5 8.2 0.1
H 0.714 -1.181 4.441 0.738 -1.211 4.399 -0.9 6.0 -12.2 0.2
H -1.150 0.182 3.348 -1.129 0.162 3.359 19.8 -12.3 -19.6 0.2
H -0.081 0.557 1.981 -0.047 0.566 2.006 7.7 6.8 -13.3 0.0
H 1.092 -2.066 1.233 1.073 -2.071 1.207 -26.0 1.0 -11.3 0.4
H -0.362 -2.919 0.525 -0.351 -2.894 0.547 5.6 13.6 5.2 0.3
H -2.050 -1.206 -0.686 -2.055 -1.191 -0.677 -31.3 -17.2 9.3 0.0
H -2.145 0.466 -2.460 -2.138 0.461 -2.481 -7.1 4.6 -9.0 0.1
H -0.917 2.894 -4.735 -0.921 2.938 -4.753 -3.5 22.7 -9.1 0.6
H -1.966 2.562 -3.319 -1.944 2.570 -3.347 -18.2 12.1 14.8 -0.4
H -1.542 1.308 -4.530 -1.551 1.292 -4.523 -3.8 7.5 11.1 0.0
H 2.046 1.240 -1.961 2.038 1.247 -1.954 -36.6 -14.5 5.6 0.1
H 2.145 -0.431 -0.140 2.113 -0.428 -0.128 14.6 -2.1 10.1 -0.2

Sum of the work: 14.4 kcal/mol. Energy above the relaxed shape: 14.5 kcal/mol

## CC#C/C=C\N(C)CC

22
positions, relaxed positions, forces, work
C 3.723 0.319 -0.595 3.715 0.309 -0.604 -12.6 -31.6 -14.7 0.3
C 2.514 -0.474 -0.242 2.518 -0.452 -0.265 115.7 69.8 -36.0 1.4
C 1.531 -1.056 -0.017 1.512 -1.063 0.024 -119.0 -78.3 36.4 2.2
C 0.381 -1.879 0.330 0.378 -1.857 0.346 -14.9 67.1 -0.5 0.8
C -0.891 -1.432 0.667 -0.878 -1.462 0.664 59.3 -73.4 -16.8 1.5
N -1.365 -0.216 0.832 -1.422 -0.216 0.830 -84.4 12.6 17.2 2.4
C -2.854 -0.133 0.773 -2.865 -0.117 0.774 -3.6 24.9 24.9 0.2
C -0.686 0.957 0.481 -0.696 0.978 0.435 2.1 40.6 -41.6 1.4
C -0.679 1.220 -1.073 -0.689 1.222 -1.069 -16.1 -18.7 25.5 0.1
H 4.530 0.040 0.071 4.538 0.057 0.061 4.1 4.5 2.4 0.0
H 4.061 0.101 -1.642 4.032 0.106 -1.626 -9.2 5.9 20.7 0.3
H 3.476 1.356 -0.496 3.529 1.380 -0.517 3.9 13.9 0.0 0.3
H 0.532 -2.906 0.344 0.537 -2.927 0.349 4.1 -36.6 -0.7 0.4
H -1.589 -2.261 0.826 -1.588 -2.255 0.865 1.2 12.6 2.5 0.1
H -3.339 -0.971 1.306 -3.308 -0.982 1.263 12.9 6.1 -7.6 0.3
H -3.251 -0.086 -0.243 -3.250 -0.067 -0.250 4.6 -2.7 -2.0 0.0
H -3.219 0.807 1.299 -3.185 0.778 1.305 15.8 -23.6 -13.6 0.6
H -1.176 1.815 0.962 -1.163 1.819 0.951 4.0 -6.5 1.7 0.0
H 0.327 0.894 0.811 0.323 0.891 0.803 14.2 0.3 6.9 -0.1
H -0.258 0.344 -1.560 -0.242 0.375 -1.587 1.3 3.6 -3.5 0.1
H -0.125 2.098 -1.300 -0.103 2.110 -1.301 17.2 14.4 -3.7 0.3
H -1.686 1.406 -1.452 -1.699 1.374 -1.450 -0.5 -5.1 2.6 0.1

Sum of the work: 12.6 kcal/mol. Energy above the relaxed shape: 12.4 kcal/mol

## O=C(CC1CC1)SCc1cccs1

25
positions, relaxed positions, forces, work
O -2.000 0.231 0.709 -1.986 0.207 0.689 30.1 -12.8 20.3 0.2
C -1.029 -0.203 1.343 -1.047 -0.218 1.318 -51.1 9.8 -41.3 0.9
C -0.345 0.573 2.389 -0.350 0.567 2.404 -47.2 53.1 5.1 0.0
C 0.432 1.693 1.800 0.460 1.676 1.779 10.2 14.6 -39.3 0.4
C 1.648 2.202 2.474 1.678 2.186 2.491 0.9 -61.1 23.9 0.7
C 1.835 1.401 1.231 1.825 1.364 1.239 -8.3 -19.6 -27.3 0.3
S -0.316 -1.759 1.008 -0.311 -1.803 1.018 8.4 -15.0 -2.3 0.3
C -1.275 -2.289 -0.487 -1.268 -2.295 -0.444 20.0 -4.3 20.7 0.5
C -0.770 -1.648 -1.715 -0.750 -1.704 -1.710 39.6 -75.7 16.0 2.6
C -1.137 -0.580 -2.382 -1.186 -0.571 -2.341 -80.5 79.0 7.0 2.5
C -0.518 -0.258 -3.561 -0.446 -0.279 -3.520 111.6 -142.8 48.2 6.5
C 0.600 -1.255 -3.680 0.539 -1.193 -3.759 -55.8 114.8 -84.0 8.6
S 0.560 -2.374 -2.550 0.572 -2.411 -2.556 1.9 -51.5 54.3 0.8
H 0.308 -0.007 2.903 0.302 -0.089 2.984 42.7 -44.7 40.1 3.3
H -1.095 1.006 3.105 -1.117 0.972 3.065 10.9 -13.7 -15.1 0.4
H -0.140 2.394 1.193 -0.124 2.400 1.228 1.3 -2.6 7.9 0.1
H 1.849 3.202 2.392 1.893 3.241 2.435 11.7 50.9 5.8 1.4
H 1.906 1.652 3.398 1.936 1.718 3.430 -0.6 19.2 -10.9 0.5
H 2.116 1.923 0.273 2.139 1.864 0.336 -7.0 -17.3 30.1 1.4
H 2.132 0.325 1.321 2.177 0.347 1.340 -1.0 29.5 -3.8 0.3
H -1.241 -3.400 -0.466 -1.241 -3.382 -0.460 1.5 19.2 -4.7 0.2
H -2.247 -1.950 -0.243 -2.291 -1.967 -0.272 -26.8 4.9 -0.5 0.6
H -1.944 0.030 -1.974 -1.996 0.029 -1.956 1.8 -3.0 -3.0 -0.1
H -0.622 0.512 -4.168 -0.640 0.566 -4.163 -15.0 77.0 -59.3 2.1
H 1.249 -1.232 -4.555 1.237 -1.223 -4.578 0.7 -8.3 12.2 -0.2

Sum of the work: 34.2 kcal/mol. Energy above the relaxed shape: 34.0 kcal/mol